Bond dissociation enthalpies, computed (isolated molecules, 298.15 K, some bonds left out, from a machine-learned potential, ±0.02 eV)

C=CC1CCC(CC)CC1c1ccccc1

bond,radicals formed,bond dissociation enthalpy (eV)
C-C,[CH]=C (vinyl radical) + CCC1CC[CH]C(c2ccccc2)C1,4.329
C-C,C=CC1CC[CH]CC1c1ccccc1 + [CH2]C (ethyl radical),3.812
C-C,[CH2]C1CCC(C=C)C(c2ccccc2)C1 + [CH3] (methyl radical),3.869
C-C,C=CC1[CH]CC(CC)CC1 + [c]1ccccc1 (phenyl radical),4.432
C-H,[CH]=CC1CCC(CC)CC1c1ccccc1 + [H] (hydrogen atom),4.816
C-H,C=[C]C1CCC(CC)CC1c1ccccc1 + [H] (hydrogen atom),4.684
C-H,C=C[C]1CCC(CC)CC1c1ccccc1 + [H] (hydrogen atom),3.681
C-H,C=CC1[CH]CC(CC)CC1c1ccccc1 + [H] (hydrogen atom),4.301
C-H,C=CC1C[CH]C(CC)CC1c1ccccc1 + [H] (hydrogen atom),4.293
C-H,C=CC1CC[C](CC)CC1c1ccccc1 + [H] (hydrogen atom),4.241
C-H,C=CC1CCC([CH]C)CC1c1ccccc1 + [H] (hydrogen atom),4.274
C-H,[CH2]CC1CCC(C=C)C(c2ccccc2)C1 + [H] (hydrogen atom),4.404
C-H,C=CC1CCC(CC)[CH]C1c1ccccc1 + [H] (hydrogen atom),4.283
C-H,C=CC1CCC(CC)C[C]1c1ccccc1 + [H] (hydrogen atom),3.871
C-H,C=CC1CCC(CC)CC1c1[c]cccc1 + [H] (hydrogen atom),4.846
C-H,C=CC1CCC(CC)CC1c1c[c]ccc1 + [H] (hydrogen atom),4.870
C-H,C=CC1CCC(CC)CC1c1cc[c]cc1 + [H] (hydrogen atom),4.891

COC(=O)CC=CCCO

bond,radicals formed,bond dissociation enthalpy (eV)
C-O,[CH3] (methyl radical) + [O]C(=O)CC=CCCO,3.823
C-O,C[O] (methoxy radical) + O=[C]CC=CCCO,4.382
C-C,CO[C]=O + [CH2]C=CCCO,3.480
C-C,[CH2]C(=O)OC + [CH]=CCCO,4.269
C-C,[CH]=CCC(=O)OC + [CH2]CO,4.500
C-C,[CH2]C=CCC(=O)OC + [CH2]O,3.231
C-O,[CH2]CC=CCC(=O)OC + [OH] (hydroxyl radical),4.198
C-H,[CH2]OC(=O)CC=CCCO + [H] (hydrogen atom),4.327
C-H,COC(=O)[CH]C=CCCO + [H] (hydrogen atom),3.670
C-H,COC(=O)C[C]=CCCO + [H] (hydrogen atom),4.719
C-H,COC(=O)CC=[C]CCO + [H] (hydrogen atom),4.673
C-H,COC(=O)CC=C[CH]CO + [H] (hydrogen atom),3.856
C-H,COC(=O)CC=CC[CH]O + [H] (hydrogen atom),4.143
O-H,COC(=O)CC=CCC[O] + [H] (hydrogen atom),4.655

CC(C)c1cc(CN)[nH]n1

bond,radicals formed,bond dissociation enthalpy (eV)
C-C,[CH3] (methyl radical) + C[CH]c1cc(CN)[nH]n1,3.420
C-C,C[CH]C (isopropyl radical) + NCc1c[c]n[nH]1,4.622
C-C,CC(C)c1c[c][nH]n1 + [CH2]N,4.499
C-N,[CH2]c1cc(C(C)C)n[nH]1 + [NH2] (amino radical),3.220
C-H,[CH2]C(C)c1cc(CN)[nH]n1 + [H] (hydrogen atom),4.415
C-H,C[C](C)c1cc(CN)[nH]n1 + [H] (hydrogen atom),3.778
C-H,CC(C)c1[c]c(CN)[nH]n1 + [H] (hydrogen atom),5.198
C-H,CC(C)c1cc([CH]N)[nH]n1 + [H] (hydrogen atom),3.636
N-H,CC(C)c1cc(C[NH])[nH]n1 + [H] (hydrogen atom),4.348
N-H,CC(C)C1=N[N]C(CN)=C1 + [H] (hydrogen atom),4.501

CC(N=O)Oc1ccccc1

bond,radicals formed,bond dissociation enthalpy (eV)
C-C,[CH3] (methyl radical) + O=N[CH]Oc1ccccc1,2.764
C-N,C[CH]Oc1ccccc1 + [N]=O,1.632
C-O,C[CH]N=O + [O]c1ccccc1 (phenoxy radical),1.636
C-H,C[C](N=O)Oc1ccccc1 + [H] (hydrogen atom),3.057
C-H,CC(N=O)Oc1[c]cccc1 + [H] (hydrogen atom),4.870
C-H,CC(N=O)Oc1c[c]ccc1 + [H] (hydrogen atom),4.885
C-H,CC(N=O)Oc1cc[c]cc1 + [H] (hydrogen atom),4.932